Computed bonds broken and formed (isolated molecules, 298.15 K, bond dissociation enthalpies in kJ/mol, ±2 kJ/mol):

Cc1cncc(Cl)c1 + water, O -> Cc1cncc(Cl)c1O + hydrogen, [H][H]
Broken: C-H in Cc1cncc(Cl)c1 475.3, O-H in water, O 496.4
Formed: C-O in Cc1cncc(Cl)c1O 485.5, H-H in hydrogen, [H][H] 435.4
ΔH = 971.7 - 920.9 = 50.8 kJ/mol